Electron affinities of radicals, calculated (gas phase, 298.15 K, machine-learned potential, ±0.5 kcal/mol)

| radical | anion | electron affinity (kcal/mol) |
| --- | --- | --- |
| C[N]Nc1ccccn1 | C[N-]Nc1ccccn1 | 15.6 |
| CN[N]c1ccccn1 | CN[N-]c1ccccn1 | 29.5 |
| COC(C[CH]C#N)(OC)SC | COC(C[CH-]C#N)(OC)SC | 37.8 |
| N[C](C(=O)O)C(=O)OCC=O | N[C-](C(=O)O)C(=O)OCC=O | 54.3 |
| CC(=O)[CH]OC(=O)CS(C)(=O)=O | CC(=O)[CH-]OC(=O)CS(C)(=O)=O | 57.7 |
| [CH2]C(=O)COC(=O)CS(C)(=O)=O | [CH2-]C(=O)COC(=O)CS(C)(=O)=O | 60.8 |
| NC(C(=O)O)C(=O)O[CH]C=O | NC(C(=O)O)C(=O)O[CH-]C=O | 61.0 |
| [CH2]S(=O)(=O)CC(=O)OCC(C)=O | [CH2-]S(=O)(=O)CC(=O)OCC(C)=O | 63.8 |
| CCNS(=O)(=O)[CH]C(N)=O | CCNS(=O)(=O)[CH-]C(N)=O | 68.5 |
| CC[N]S(=O)(=O)CC(N)=O | CC[N-]S(=O)(=O)CC(N)=O | 78.8 |
| CC(=O)COC(=O)[CH]S(C)(=O)=O | CC(=O)COC(=O)[CH-]S(C)(=O)=O | 79.8 |
| CCNS(=O)(=O)CC([NH])=O | CCNS(=O)(=O)CC([NH-])=O | 87.0 |
| NC(C([O])=O)C(=O)OCC=O | NC(C(=O)[O-])C(=O)OCC=O | 99.2 |